# Computed proton affinities (isolated molecules, 298.15 K, ±0.5 kcal/mol)

## Oc1cccnc1Br

ion formed: atom | proton affinity (kcal/mol)
Oc1ccc[nH+]c1Br: N | 214.7
[OH2+]c1cccnc1Br: O | 170.4

## Oc1cccnc1Cl

Oc1ccc[nH+]c1Cl: N | 213.9
[OH2+]c1cccnc1Cl: O | 169.0

## Oc1ncccc1S

Oc1[nH+]cccc1S: N | 218.5
Oc1ncccc1[SH2+]: S | 187.6
[OH2+]c1ncccc1S: O | 178.1

## Sc1ccccn1

Sc1cccc[nH+]1: N | 219.9
[SH2+]c1ccccn1: S | 186.8

## Sc1cccnc1

Sc1ccc[nH+]c1: N | 221.1
[SH2+]c1cccnc1: S | 182.3

## Sc1ncccc1Cl

Sc1[nH+]cccc1Cl: N | 216.1
[SH2+]c1ncccc1Cl: S | 184.5

## [N-]=[N+]=Nc1ccccn1

[N-]=[N+]=Nc1cccc[nH+]1: N | 217.9

## [SiH3]c1cccnc1

[SiH3]c1ccc[nH+]c1: N | 223.3

## c1ccc(C2CC2)nc1

c1ccc(C2CC2)[nH+]c1: N | 229.2

## c1ccncc1

c1cc[nH+]cc1: N | 222.2

## c1cncc(C2CC2)c1

c1c[nH+]cc(C2CC2)c1: N | 227.4